# Reaction enthalpies from bond strengths, calculated (isolated molecules, 298.15 K, bond dissociation enthalpies in kJ/mol, ±2 kJ/mol)

CC(=O)Oc1cnccc1O + N -> CN + O=COc1cnccc1O: ΔH 80.5 kJ/mol
  broken: C-C in CC(=O)Oc1cnccc1O 399.4, N-H in N 448.6
  formed: C-N in CN 352.4, C-H in O=COc1cnccc1O 415.1

COC(=O)CNC(=O)NCC(=O)O + O -> COC(=O)O + CNC(=O)NCC(=O)O: ΔH 1.1 kJ/mol
  broken: C-C in COC(=O)CNC(=O)NCC(=O)O 365.7, O-H in O 496.4
  formed: C-O in COC(=O)O 468.3, C-H in CNC(=O)NCC(=O)O 392.7

CC(=O)c1cc(F)[nH]n1 + Cl -> CCl + O=Cc1cc(F)[nH]n1: ΔH 62.5 kJ/mol
  broken: C-C in CC(=O)c1cc(F)[nH]n1 368.0, Cl-H in Cl 431.1
  formed: C-Cl in CCl 349.7, C-H in O=Cc1cc(F)[nH]n1 386.9

C=CCC1C=CC=CC1=O + C -> CC1C=CC=CC1=O + C=CC: ΔH 11.5 kJ/mol
  broken: C-C in C=CCC1C=CC=CC1=O 184.3, C-H in C 438.0
  formed: C-C in CC1C=CC=CC1=O 245.2, C-H in C=CC 365.6